Electron affinities of radicals (computed, isolated molecules, 298.15 K, ±0.02 eV)

{"radical": "O=C1OC[C]1OC(F)(F)F", "anion": "O=C1OC[C-]1OC(F)(F)F", "electron_affinity_ev": 2.407}
{"radical": "[CH2]C(=O)Nc1ccc(C=O)cn1", "anion": "[CH2-]C(=O)Nc1ccc(C=O)cn1", "electron_affinity_ev": 2.480}
{"radical": "CC(=O)[N]c1ccc(C=O)cn1", "anion": "CC(=O)[N-]c1ccc(C=O)cn1", "electron_affinity_ev": 3.325}
{"radical": "[NH]C(=O)c1cncn1C(=O)CCl", "anion": "[NH-]C(=O)c1cncn1C(=O)CCl", "electron_affinity_ev": 3.708}
{"radical": "NC(=O)c1cncn1C(=O)[CH]Cl", "anion": "NC(=O)c1cncn1C(=O)[CH-]Cl", "electron_affinity_ev": 3.293}
{"radical": "[CH2]C(=O)CN(C)C", "anion": "[CH2-]C(=O)CN(C)C", "electron_affinity_ev": 1.884}
{"radical": "CC(=O)[CH]N(C)C", "anion": "CC(=O)[CH-]N(C)C", "electron_affinity_ev": 1.154}